Isomers, calculated (gas phase, 298.15 K)

**C14H17F3N2O3S (±0.3 kcal/mol)**

| isomer | enthalpy above the lowest of these (kcal/mol) |
| --- | --- |
| NC(=O)[C@H]1CC[C@H](C(F)(F)F)[C@H](NS(=O)(=O)c2ccccc2)C1 | 0.0 |
| NC(=O)[C@H]1CC[C@@H](C(F)(F)F)[C@@H](NS(=O)(=O)c2ccccc2)C1 | 1.1 |
| NC(=O)[C@H]1CC[C@@H](C(F)(F)F)[C@H](NS(=O)(=O)c2ccccc2)C1 | 2.1 |
| NC(=O)[C@H]1CC[C@H](C(F)(F)F)[C@@H](NS(=O)(=O)c2ccccc2)C1 | 2.2 |

**C5H9FO2 (±0.18 kcal/mol)**

| isomer | enthalpy above the lowest of these (kcal/mol) |
| --- | --- |
| COC/C=C/OCF | 0.0 |
| COC/C=C\OCF | 0.4 |

**C11H11NO4 (±0.3 kcal/mol)**

| isomer | enthalpy above the lowest of these (kcal/mol) |
| --- | --- |
| O=C[C@H](Cc1ccc([N+](=O)[O-])cc1)[C@H]1CO1 | 0.0 |
| O=C[C@H](Cc1ccc([N+](=O)[O-])cc1)[C@@H]1CO1 | 0.4 |

**C3H7BrO2Si (±0.3 kcal/mol)**

| isomer | enthalpy above the lowest of these (kcal/mol) |
| --- | --- |
| COC(=O)C[SiH2]Br | 0.0 |
| O=C(O)[C@H]([SiH3])CBr | 25.6 |
| O=C(O)[C@H](Br)C[SiH3] | 27.6 |

**C9H16F2N2O2 (±0.2 kcal/mol)**

| isomer | enthalpy above the lowest of these (kcal/mol) |
| --- | --- |
| CO[C@H]1CN(C(F)F)[C@@H]2CNCC[C@@]21O | 0.0 |
| CO[C@H]1CN(C(F)F)[C@@H]2CNCC[C@]21O | 0.6 |
| CO[C@H]1CN(C(F)F)[C@H]2CNCC[C@]12O | 1.4 |
| CO[C@H]1CN(C(F)F)[C@H]2CNCC[C@@]12O | 1.7 |

**C11H11ClO3 (±0.2 kcal/mol)**

| isomer | enthalpy above the lowest of these (kcal/mol) |
| --- | --- |
| CO/C=C/C(=O)OCc1ccc(Cl)cc1 | 0.0 |
| CO/C=C\C(=O)OCc1ccc(Cl)cc1 | 5.3 |

**C3H3F5O (±0.4 kcal/mol)**

| isomer | enthalpy above the lowest of these (kcal/mol) |
| --- | --- |
| FC(F)COC(F)(F)F | 0.0 |
| FC[C@H](F)OC(F)(F)F | 2.8 |

**C16H17N (±0.3 kcal/mol)**

| isomer | enthalpy above the lowest of these (kcal/mol) |
| --- | --- |
| Cc1ccc([C@H]2C[C@@H]2c2ccc(N)cc2)cc1 | 0.0 |
| Cc1ccc([C@H]2C[C@H]2c2ccc(N)cc2)cc1 | 0.9 |